Electron affinities of radicals, computed (gas phase, 298.15 K, from a machine-learned potential, ±0.5 kcal/mol)

| radical | anion | electron affinity (kcal/mol) |
| --- | --- | --- |
| [O]C(O)Cc1ccco1 | [O-]C(O)Cc1ccco1 | 61.7 |
| OC(O)C[S] | OC(O)C[S-] | 63.3 |
| [O]C(O)Cc1ccc(F)cc1 | [O-]C(O)Cc1ccc(F)cc1 | 63.7 |
| [O]C(O)Cc1cccs1 | [O-]C(O)Cc1cccs1 | 64.2 |
| [O]C(O)CS | [O-]C(O)CS | 65.7 |